## Conformers of O=C(S)/C=C/[C@H](O)C(F)F, computed (gas phase, atoms numbered as in the SMILES, hydrogens last, from a machine-learned potential, ±0.4 kJ/mol)

conformer: shape, relative energy (kJ/mol)
- 1: O1-C2-S3-H11 0°; O1-C2-C4-C5 -1°; C4-C5-C6-O7 -2°; C5-C6-O7-H15 177°; C5-C6-C8-F9 -179°, 0.00
- 2: O1-C2-S3-H11 -1°; O1-C2-C4-C5 179°; C4-C5-C6-O7 0°; C5-C6-O7-H15 177°; C5-C6-C8-F9 -179°, 2.43
- 3: O1-C2-S3-H11 0°; O1-C2-C4-C5 0°; C4-C5-C6-O7 -9°; C5-C6-O7-H15 -64°; C5-C6-C8-F9 -56°, 4.12
- 4: O1-C2-S3-H11 0°; O1-C2-C4-C5 180°; C4-C5-C6-O7 -9°; C5-C6-O7-H15 -61°; C5-C6-C8-F9 -56°, 5.35
- 5: O1-C2-S3-H11 0°; O1-C2-C4-C5 2°; C4-C5-C6-O7 -141°; C5-C6-O7-H15 -178°; C5-C6-C8-F9 -68°, 6.90